**Computed conformers (gas phase, atoms numbered as in the SMILES, hydrogens last, machine-learned potential, ±0.1 kcal/mol)**

COc1ccc(NC(=S)NCN)cc1

| conformer | shape | energy above the lowest (kcal/mol) |
| --- | --- | --- |
| 1 | C1-O2-C3-C4 1°; C5-C6-N7-C8 120°; C6-N7-C8-S9 178°; N7-C8-N10-C11 -177°; C8-N10-C11-N12 72° | 0.00 |
| 2 | C1-O2-C3-C4 180°; C5-C6-N7-C8 120°; C6-N7-C8-S9 179°; N7-C8-N10-C11 -178°; C8-N10-C11-N12 73° | 0.03 |
| 3 | C1-O2-C3-C4 179°; C5-C6-N7-C8 110°; C6-N7-C8-S9 -174°; N7-C8-N10-C11 -180°; C8-N10-C11-N12 -74° | 0.21 |
| 4 | C1-O2-C3-C4 -180°; C5-C6-N7-C8 48°; C6-N7-C8-S9 1°; N7-C8-N10-C11 24°; C8-N10-C11-N12 -74°; hydrogen bond N7-H···N12 2.03 Å | 2.56 |

COC(=O)[C@@](C)(Oc1nnns1)SC

| conformer | shape | energy above the lowest (kcal/mol) |
| --- | --- | --- |
| 1 | C1-O2-C3-O4 -6°; O2-C3-C5-C6 -156°; C3-C5-O7-C8 -53°; C5-O7-C8-N9 0°; C3-C5-S13-C14 -61° | 0.00 |
| 2 | C1-O2-C3-O4 5°; O2-C3-C5-C6 -86°; C3-C5-O7-C8 59°; C5-O7-C8-N9 -5°; C3-C5-S13-C14 -33° | 1.58 |
| 3 | C1-O2-C3-O4 -3°; O2-C3-C5-C6 -152°; C3-C5-O7-C8 -56°; C5-O7-C8-N9 -3°; C3-C5-S13-C14 71° | 1.73 |
| 4 | C1-O2-C3-O4 -1°; O2-C3-C5-C6 72°; C3-C5-O7-C8 64°; C5-O7-C8-N9 2°; C3-C5-S13-C14 -22° | 2.07 |
| 5 | C1-O2-C3-O4 8°; O2-C3-C5-C6 -75°; C3-C5-O7-C8 53°; C5-O7-C8-N9 -13°; C3-C5-S13-C14 178° | 2.07 |

c1c2c(cc3c1CCCN3)CCCC2

| conformer | shape | energy above the lowest (kcal/mol) |
| --- | --- | --- |
| 1 | differs in other angles | 0.00 |
| 2 | differs in other angles | 1.23 |
| 3 | differs in other angles | 2.40 |
| 4 | differs in other angles | 3.62 |